Conformers (calculated, gas phase, atoms numbered as in the SMILES, hydrogens last, ±0.1 kcal/mol)

**Cc1ccc([C@@H]2CC[C@@H](C)CC2)cc1**

conformer	shape	ΔE (kcal/mol)
1	C4-C5-C6-C7 62°; C5 on C6 equatorial; C10 on C9 equatorial	0.00
2	C4-C5-C6-C7 -124°	7.22
3	C4-C5-C6-C7 -115°	7.82

**C[P@](CC(=O)O)[C@](N)(COC1CC1)c1nnon1**

conformer	shape	ΔE (kcal/mol)
1	C1-P2-C3-C4 -29°; P2-C3-C4-O5 -88°; C3-C4-O6-H24 -179°; C1-P2-C7-N8 42°; P2-C7-N8-H25 69°; hydrogen bond N8-H···O5 2.10 Å	0.00
2	C1-P2-C3-C4 -28°; P2-C3-C4-O5 -83°; C3-C4-O6-H24 -178°; C1-P2-C7-N8 38°; P2-C7-N8-H25 68°; hydrogen bond N8-H···O5 2.11 Å	0.58
3	C1-P2-C3-C4 159°; P2-C3-C4-O5 85°; C3-C4-O6-H24 177°; C1-P2-C7-N8 38°; P2-C7-N8-H25 156°	1.42
4	C1-P2-C3-C4 -48°; P2-C3-C4-O5 68°; C3-C4-O6-H24 175°; C1-P2-C7-N8 -90°; P2-C7-N8-H25 170°	2.29
5	C1-P2-C3-C4 -43°; P2-C3-C4-O5 26°; C3-C4-O6-H24 -177°; C1-P2-C7-N8 -173°; P2-C7-N8-H25 -75°	2.54

**O=C(O)[C@H]1CO[C@@H](F)C1**

conformer	shape	ΔE (kcal/mol)
1	O1-C2-O3-H10 -1°; O1-C2-C4-C5 18°	0.00
2	O1-C2-O3-H10 0°; O1-C2-C4-C5 -119°	0.12
3	O1-C2-O3-H10 1°; O1-C2-C4-C5 -114°	0.13
4	O1-C2-O3-H10 -1°; O1-C2-C4-C5 -3°	0.53
5	O1-C2-O3-H10 179°; O1-C2-C4-C5 113°	2.47

**N[C@H]1CN[C@H]([C@H](O)S(N)(=O)=O)O1**

conformer	shape	ΔE (kcal/mol)
1	H13-N1-C2-C3 -59°; N4-C5-C6-O7 -53°; C5-C6-O7-H21 175°; C5-C6-S8-N9 66°; C6-S8-N9-H22 72°; hydrogen bond N9-H···O12 2.11 Å	0.00
2	H13-N1-C2-C3 -58°; N4-C5-C6-O7 -55°; C5-C6-O7-H21 -72°; C5-C6-S8-N9 78°; C6-S8-N9-H22 143°	1.18
3	H13-N1-C2-C3 -58°; N4-C5-C6-O7 -70°; C5-C6-O7-H21 -48°; C5-C6-S8-N9 -173°; C6-S8-N9-H22 -63°; hydrogen bond O7-H···O12 2.19 Å	1.79
4	H13-N1-C2-C3 -59°; N4-C5-C6-O7 52°; C5-C6-O7-H21 -32°; C5-C6-S8-N9 172°; C6-S8-N9-H22 -92°; hydrogen bond N4-H···O10 2.08 Å; hydrogen bond O7-H···N4 2.23 Å	3.74